# Computed bond dissociation enthalpy by substituent (gas phase, 298.15 K, from a machine-learned potential, ±0.02 eV)

substituent: molecule | product | bond dissociation enthalpy (eV)
cyclopropyl: CN(CC1CC1)N=O | C[N]CC1CC1 + [N]=O | 1.996
4-fluorophenyl: CN(Cc1ccc(F)cc1)N=O | C[N]Cc1ccc(F)cc1 + [N]=O | 2.013
cyano: CN(CC#N)N=O | C[N]CC#N + [N]=O | 1.909
trifluoromethoxy: CN(COC(F)(F)F)N=O | C[N]COC(F)(F)F + [N]=O | 1.988
aminomethyl: CN(CCN)N=O | C[N]CCN + [N]=O | 1.954